## Enthalpies of homolysis, calculated (isolated molecules, 298.15 K, ±0.5 kcal/mol)

### CC(C)C(C)(N)C#N

bond: radicals formed; enthalpy of homolysis (kcal/mol)
C-C: C[CH]C + C[C](N)C#N; 72.2
C-C: CC(C)[C](N)C#N + [CH3]; 74.2
C-N: C[C](C#N)C(C)C + [NH2]; 77.2
C-C: [CH3] + C[CH]C(C)(N)C#N; 89.0
C-H: C[C](C)C(C)(N)C#N + [H]; 97.8
C-H: [CH2]C(C)C(C)(N)C#N + [H]; 101.8
N-H: CC(C)C(C)([NH])C#N + [H]; 102.4
C-H: [CH2]C(N)(C#N)C(C)C + [H]; 103.0
C-C: C[C](N)C(C)C + [C]#N; 112.9

### CC(C)C(N)(C#N)CCF

C-C: C[CH]C + N#C[C](N)CCF; 69.9
C-C: CC(C)[C](N)C#N + [CH2]CF; 73.1
C-N: CC(C)[C](C#N)CCF + [NH2]; 76.2
C-C: [CH3] + C[CH]C(N)(C#N)CCF; 89.1
C-C: [CH2]C(N)(C#N)C(C)C + [CH2]F; 91.7
C-H: C[C](C)C(N)(C#N)CCF + [H]; 98.3
C-H: CC(C)C(N)(C#N)C[CH]F + [H]; 99.1
C-H: CC(C)C(N)(C#N)[CH]CF + [H]; 100.5
C-H: [CH2]C(C)C(N)(C#N)CCF + [H]; 101.2
N-H: CC(C)C([NH])(C#N)CCF + [H]; 102.6
C-F: [CH2]CC(N)(C#N)C(C)C + [F]; 111.3
C-C: CC(C)[C](N)CCF + [C]#N; 111.8

### CC(C)C(N)(C#N)Cc1ccc(Cl)cc1

C-C: CC(C)[C](N)C#N + [CH2]c1ccc(Cl)cc1; 62.3
C-C: C[CH]C + N#C[C](N)Cc1ccc(Cl)cc1; 72.8
C-N: CC(C)[C](C#N)Cc1ccc(Cl)cc1 + [NH2]; 77.9
C-C: [CH3] + C[CH]C(N)(C#N)Cc1ccc(Cl)cc1; 88.7
C-H: CC(C)C(N)(C#N)[CH]c1ccc(Cl)cc1 + [H]; 92.3
C-Cl: CC(C)C(N)(C#N)Cc1cc[c]cc1 + [Cl]; 97.0
C-H: C[C](C)C(N)(C#N)Cc1ccc(Cl)cc1 + [H]; 97.7
C-H: [CH2]C(C)C(N)(C#N)Cc1ccc(Cl)cc1 + [H]; 101.5
N-H: CC(C)C([NH])(C#N)Cc1ccc(Cl)cc1 + [H]; 102.8
C-C: [CH2]C(N)(C#N)C(C)C + Clc1cc[c]cc1; 105.6
C-C: CC(C)[C](N)Cc1ccc(Cl)cc1 + [C]#N; 112.7
C-H: CC(C)C(N)(C#N)Cc1[c]cc(Cl)cc1 + [H]; 113.4
C-H: CC(C)C(N)(C#N)Cc1c[c]c(Cl)cc1 + [H]; 114.6

### CC(C)CC(C)(N)C#N

C-C: [CH2]C(C)C + C[C](N)C#N; 72.6
C-C: CC(C)C[C](N)C#N + [CH3]; 72.8
C-N: C[C](C#N)CC(C)C + [NH2]; 75.4
C-C: [CH3] + C[CH]CC(C)(N)C#N; 86.0
C-C: C[CH]C + [CH2]C(C)(N)C#N; 88.0
C-H: C[C](C)CC(C)(N)C#N + [H]; 94.8
C-H: CC(C)[CH]C(C)(N)C#N + [H]; 99.0
C-H: [CH2]C(C)CC(C)(N)C#N + [H]; 101.7
N-H: CC(C)CC(C)([NH])C#N + [H]; 102.3
C-H: [CH2]C(N)(C#N)CC(C)C + [H]; 103.4
C-C: C[C](N)CC(C)C + [C]#N; 110.8